## Conformers of CS[C@@H]1C[C@@]2(SC)CCCC[C@@H]2N1/C=C\C(F)(F)F, calculated (gas phase, atoms numbered as in the SMILES, hydrogens last, machine-learned potential, ±0.1 kcal/mol)

conformer: shape | energy above the lowest (kcal/mol)
- 1: C1-S2-C3-C4 -98°; C4-C5-S6-C7 54°; C12-N13-C14-C15 160°; C14-C15-C16-F17 96°; C4 on C5 equatorial; S6 on C5 axial; N13 on C12 equatorial | 0.00
- 2: C1-S2-C3-C4 -113°; C4-C5-S6-C7 56°; C12-N13-C14-C15 24°; C14-C15-C16-F17 134°; C4 on C5 equatorial; S6 on C5 axial; N13 on C12 equatorial | 0.08
- 3: C1-S2-C3-C4 65°; C4-C5-S6-C7 72°; C12-N13-C14-C15 11°; C14-C15-C16-F17 139°; C4 on C5 equatorial; S6 on C5 axial; N13 on C12 equatorial | 1.98